A distorted molecule, calculated positions (Å) and forces (kcal/mol/Å, ±0.2). Atoms in the order of the SMILES, hydrogens last

**CC(=O)O[C@@H](O)[C@H](O)CCc1ccccc1**

Energy above the relaxed shape: 166.9 kcal/mol

atom x y z Fx Fy Fz
C1 -2.073 -2.951 -2.688 -74.3 81.9 52.9
C2 -1.819 -2.356 -1.218 4.5 -67.0 -210.2
O3 -0.931 -2.847 -0.645 70.6 -32.6 109.6
O4 -2.413 -1.277 -1.220 -54.9 119.7 99.3
C5 -2.305 -0.568 0.203 -120.4 -11.9 9.5
O6 -3.048 -1.346 1.140 6.2 13.6 -30.2
C7 -0.954 -0.485 0.706 28.5 271.9 -144.0
O8 -0.424 -1.332 1.453 39.5 -130.2 58.6
C9 -0.985 1.042 1.424 70.2 -73.3 53.2
C10 0.413 1.361 2.126 0.7 76.7 -136.9
C11 1.640 1.582 1.012 -126.3 63.0 12.0
C12 1.597 2.716 0.156 83.5 -66.9 42.9
C13 2.726 2.790 -0.711 -173.2 211.1 7.4
C14 3.279 1.703 -0.991 234.9 -110.3 -153.1
C15 3.374 0.491 -0.322 -76.1 59.7 5.9
C16 2.362 0.539 0.646 71.3 -129.6 24.8
H17 -1.412 -3.620 -3.012 58.7 -60.2 -24.2
H18 -3.065 -3.285 -2.624 -31.2 -40.2 5.5
H19 -2.354 -2.182 -3.410 26.9 11.4 1.1
H20 -2.950 0.433 0.149 44.5 -50.7 -18.8
H21 -2.348 -1.739 1.664 -0.5 -13.0 12.4
H22 -0.325 -0.239 -0.336 -21.8 -13.6 52.4
H23 -0.415 -2.061 0.763 14.5 -18.3 26.4
H24 -1.642 0.908 2.266 -16.8 1.3 7.0
H25 -1.273 1.882 0.879 -13.9 20.3 -35.2
H26 0.373 2.250 2.717 -6.8 13.8 7.7
H27 0.781 0.632 2.659 30.0 -94.6 71.2
H28 0.970 3.436 0.493 -39.0 61.7 4.1
H29 2.698 3.800 -1.359 18.5 -59.8 29.8
H30 4.168 1.937 -1.954 -56.3 -27.5 61.0
H31 3.891 -0.356 -0.665 12.8 -17.2 -2.6
H32 2.259 -0.400 1.216 -4.3 10.9 0.4